Enthalpies of isomers (computed, isolated molecules, 298.15 K)

C14H18N2O2 (±1.2 kJ/mol)

| isomer | enthalpy above the lowest of these (kJ/mol) |
| --- | --- |
| CO[C@H](c1cocn1)[C@@H](CN)Cc1ccccc1 | 0.0 |
| CO[C@H](c1cocn1)[C@H](CN)Cc1ccccc1 | 5.0 |

C11H16O4 (±1 kJ/mol)

| isomer | enthalpy above the lowest of these (kJ/mol) |
| --- | --- |
| COc1ccc(C[C@H](O)[C@@H](O)CO)cc1 | 0.0 |
| COc1ccc(C[C@H](O)[C@H](O)CO)cc1 | 1.8 |

C9H13NO3S (±1 kJ/mol)

| isomer | enthalpy above the lowest of these (kJ/mol) |
| --- | --- |
| CO[C@](O)(C[S@@](C)=O)c1ccncc1 | 0.0 |
| CO[C@](O)(C[S@](C)=O)c1ccncc1 | 11.2 |

C12H19F3O2 (±3 kJ/mol)

| isomer | enthalpy above the lowest of these (kJ/mol) |
| --- | --- |
| O[C@H]1CCC[C@@H]2CC[C@H](OC(F)(F)F)C[C@H]2C1 | 0.0 |
| CO[C@H]1CC[C@H](OC(F)(F)F)[C@@H]2CCCC[C@H]21 | 12.7 |
| CC(C)(C)[C@H]1C[C@H]2[C@@H](C1)OC[C@@H]2OC(F)(F)F | 30.9 |

C7H10N2O4S (±3 kJ/mol)

| isomer | enthalpy above the lowest of these (kJ/mol) |
| --- | --- |
| CN(C)c1cccnc1OS(=O)(=O)O | 0.0 |
| COC(=O)[C@H](C)Oc1nsnc1OC | 22.3 |

C13H13ClO2 (±1.1 kJ/mol)

| isomer | enthalpy above the lowest of these (kJ/mol) |
| --- | --- |
| C=C[C@H](O/C=C/C(C)=O)c1ccc(Cl)cc1 | 0.0 |
| C=C[C@H](O/C=C\C(C)=O)c1ccc(Cl)cc1 | 9.7 |

C7H10N2OS (±2 kJ/mol)

| isomer | enthalpy above the lowest of these (kJ/mol) |
| --- | --- |
| CC(=O)N1CSC[C@H](C#N)C1 | 0.0 |
| N[C@](O)(CS)c1ccncc1 | 2.1 |
| CC(C)(C)c1nsnc1C=O | 26.5 |
| CO[C@H]1CCc2nsnc2C1 | 32.4 |

C7H16N2O3Si (±1 kJ/mol)

| isomer | enthalpy above the lowest of these (kJ/mol) |
| --- | --- |
| CO/C(C[N+](=O)[O-])=N/C[Si](C)(C)C | 0.0 |
| CO/C(C[N+](=O)[O-])=N\C[Si](C)(C)C | 12.4 |